**Computed effects of one substituent (gas phase, 298.15 K, ±0.5 kcal/mol)**

**Bond dissociation enthalpy**

substituent: molecule; product; bond dissociation enthalpy (kcal/mol)
dimethylamino: CN(C)c1ccc(C=[N+]=[N-])o1; CN(C)c1[c]cc(C=[N+]=[N-])o1 + [H]; 114.7
H: 2-diazomethylfuran ([N-]=[N+]=Cc1ccco1); [N-]=[N+]=Cc1c[c]co1 + [H]; 119.9
mercapto: [N-]=[N+]=Cc1ccc(S)o1; [N-]=[N+]=Cc1c[c]c(S)o1 + [H]; 120.2
methoxy: COc1ccc(C=[N+]=[N-])o1; COc1[c]cc(C=[N+]=[N-])o1 + [H]; 120.9
bromo: [N-]=[N+]=Cc1ccc(Br)o1; [N-]=[N+]=Cc1c[c]c(Br)o1 + [H]; 121.0
methylsulfonyl: CS(=O)(=O)c1ccc(C=[N+]=[N-])o1; CS(=O)(=O)c1[c]cc(C=[N+]=[N-])o1 + [H]; 121.6
fluoro: [N-]=[N+]=Cc1ccc(F)o1; [N-]=[N+]=Cc1c[c]c(F)o1 + [H]; 122.0

substituent: molecule; product; bond dissociation enthalpy (kcal/mol)
formyl: CC(C)CNC(=O)C(N)C=O; CC(C)CN[C]=O + N[CH]C=O; 66.4
vinyl: C=CC(N)C(=O)NCC(C)C; C=C[CH]N + CC(C)CN[C]=O; 67.5
methoxycarbonyl: COC(=O)C(N)C(=O)NCC(C)C; COC(=O)[CH]N + CC(C)CN[C]=O; 69.4
ethynyl: C#CC(N)C(=O)NCC(C)C; C#C[CH]N + CC(C)CN[C]=O; 69.7
cyano: CC(C)CNC(=O)C(N)C#N; CC(C)CN[C]=O + N#C[CH]N; 70.2
phenyl: CC(C)CNC(=O)C(N)c1ccccc1; CC(C)CN[C]=O + N[CH]c1ccccc1; 71.1
nitro: CC(C)CNC(=O)C(N)[N+](=O)[O-]; CC(C)CN[C]=O + N[CH][N+](=O)[O-]; 72.5
carboxy: CC(C)CNC(=O)C(N)C(=O)O; CC(C)CN[C]=O + N[CH]C(=O)O; 73.3
carbamoyl: CC(C)CNC(=O)C(N)C(N)=O; CC(C)CN[C]=O + N[CH]C(N)=O; 76.7
trifluoromethyl: CC(C)CNC(=O)C(N)C(F)(F)F; CC(C)CN[C]=O + N[CH]C(F)(F)F; 78.7
mercapto: CC(C)CNC(=O)C(N)S; CC(C)CN[C]=O + N[CH]S; 79.4
methylthio: CSC(N)C(=O)NCC(C)C; CS[CH]N + CC(C)CN[C]=O; 80.1
methylsulfonyl: CC(C)CNC(=O)C(N)S(C)(=O)=O; CC(C)CN[C]=O + CS(=O)(=O)[CH]N; 80.2
cyclopropyl: CC(C)CNC(=O)C(N)C1CC1; CC(C)CN[C]=O + N[CH]C1CC1; 82.2
tert-butyl: CC(C)CNC(=O)C(N)C(C)(C)C; CC(C)CN[C]=O + CC(C)(C)[CH]N; 82.3
H: CC(C)CNC(=O)CN; CC(C)CN[C]=O + [CH2]N; 82.5
methyl: CC(C)CNC(=O)C(C)N; CC(C)CN[C]=O + C[CH]N; 82.7
dimethylamino: CC(C)CNC(=O)C(N)N(C)C; CC(C)CN[C]=O + CN(C)[CH]N; 83.3
isopropyl: CC(C)CNC(=O)C(N)C(C)C; CC(C)CN[C]=O + CC(C)[CH]N; 83.3
ethyl: CCC(N)C(=O)NCC(C)C; CC[CH]N + CC(C)CN[C]=O; 83.4
amino: CC(C)CNC(=O)C(N)N; CC(C)CN[C]=O + N[CH]N; 83.5
chloro: CC(C)CNC(=O)C(N)Cl; CC(C)CN[C]=O + N[CH]Cl; 83.6
methoxy: COC(N)C(=O)NCC(C)C; CO[CH]N + CC(C)CN[C]=O; 83.9
aminomethyl: CC(C)CNC(=O)C(N)CN; CC(C)CN[C]=O + N[CH]CN; 84.0
benzyl: CC(C)CNC(=O)C(N)Cc1ccccc1; CC(C)CN[C]=O + N[CH]Cc1ccccc1; 84.8
hydroxymethyl: CC(C)CNC(=O)C(N)CO; CC(C)CN[C]=O + N[CH]CO; 85.2
acetoxy: CC(=O)OC(N)C(=O)NCC(C)C; CC(=O)O[CH]N + CC(C)CN[C]=O; 85.4
bromo: CC(C)CNC(=O)C(N)Br; CC(C)CN[C]=O + N[CH]Br; 85.7
fluoro: CC(C)CNC(=O)C(N)F; CC(C)CN[C]=O + N[CH]F; 86.0
acetamido: CC(=O)NC(N)C(=O)NCC(C)C; CC(=O)N[CH]N + CC(C)CN[C]=O; 86.7
hydroxy: CC(C)CNC(=O)C(N)O; CC(C)CN[C]=O + N[CH]O; 87.9

**Loss of hydrogen from the alcohol**

substituent: molecule; product; reaction enthalpy (kcal/mol)
aminomethyl: NCCOC(=O)C(O)F; NCCOC(=O)C(=O)F + [H][H]; 16.0
tert-butyl: CC(C)(C)COC(=O)C(O)F; CC(C)(C)COC(=O)C(=O)F + [H][H]; 16.2
dimethylamino: CN(C)COC(=O)C(O)F; CN(C)COC(=O)C(=O)F + [H][H]; 16.3
ethyl: CCCOC(=O)C(O)F; CCCOC(=O)C(=O)F + [H][H]; 16.3
amino: NCOC(=O)C(O)F; NCOC(=O)C(=O)F + [H][H]; 16.4
methyl: CCOC(=O)C(O)F; CCOC(=O)C(=O)F + [H][H]; 16.4
phenyl: O=C(OCc1ccccc1)C(O)F; O=C(F)C(=O)OCc1ccccc1 + [H][H]; 16.4
isopropyl: CC(C)COC(=O)C(O)F; CC(C)COC(=O)C(=O)F + [H][H]; 16.5
cyclopropyl: O=C(OCC1CC1)C(O)F; O=C(F)C(=O)OCC1CC1 + [H][H]; 16.5
methylsulfonyl: CS(=O)(=O)COC(=O)C(O)F; CS(=O)(=O)COC(=O)C(=O)F + [H][H]; 16.5
H: COC(=O)C(O)F; COC(=O)C(=O)F + [H][H]; 16.5
benzyl: O=C(OCCc1ccccc1)C(O)F; O=C(F)C(=O)OCCc1ccccc1 + [H][H]; 16.6
vinyl: C=CCOC(=O)C(O)F; C=CCOC(=O)C(=O)F + [H][H]; 16.6
methoxy: COCOC(=O)C(O)F; COCOC(=O)C(=O)F + [H][H]; 16.7
methoxycarbonyl: COC(=O)COC(=O)C(O)F; COC(=O)COC(=O)C(=O)F + [H][H]; 16.7
acetyl: CC(=O)COC(=O)C(O)F; CC(=O)COC(=O)C(=O)F + [H][H]; 16.7
carbamoyl: NC(=O)COC(=O)C(O)F; NC(=O)COC(=O)C(=O)F + [H][H]; 16.7
ethynyl: C#CCOC(=O)C(O)F; C#CCOC(=O)C(=O)F + [H][H]; 16.7
mercapto: O=C(OCS)C(O)F; O=C(F)C(=O)OCS + [H][H]; 16.7
methylthio: CSCOC(=O)C(O)F; CSCOC(=O)C(=O)F + [H][H]; 16.8
formyl: O=CCOC(=O)C(O)F; O=CCOC(=O)C(=O)F + [H][H]; 16.8
carboxy: O=C(O)COC(=O)C(O)F; O=C(O)COC(=O)C(=O)F + [H][H]; 16.8
acetoxy: CC(=O)OCOC(=O)C(O)F; CC(=O)OCOC(=O)C(=O)F + [H][H]; 17.0
chloro: O=C(OCCl)C(O)F; O=C(F)C(=O)OCCl + [H][H]; 17.0
bromo: O=C(OCBr)C(O)F; O=C(F)C(=O)OCBr + [H][H]; 17.0
fluoro: O=C(OCF)C(O)F; O=C(F)C(=O)OCF + [H][H]; 17.0
trifluoromethyl: O=C(OCC(F)(F)F)C(O)F; O=C(F)C(=O)OCC(F)(F)F + [H][H]; 17.1
cyano: N#CCOC(=O)C(O)F; N#CCOC(=O)C(=O)F + [H][H]; 17.2
acetamido: CC(=O)NCOC(=O)C(O)F; CC(=O)NCOC(=O)C(=O)F + [H][H]; 17.2
nitro: O=C(OC[N+](=O)[O-])C(O)F; O=C(F)C(=O)OC[N+](=O)[O-] + [H][H]; 17.3